Calculated reaction enthalpies from bond strengths (isolated molecules, 298.15 K, bond dissociation enthalpies in kJ/mol, ±2 kJ/mol)

NC(=O)c1c[nH]c(C(N)=O)n1 + OO → NO + NC(=O)c1c[nH]c(C(=O)O)n1: ΔH -81.4 kJ/mol
  broken: N-C in NC(=O)c1c[nH]c(C(N)=O)n1 440.9, O-O in OO 209.5
  formed: N-O in NO 265.9, C-O in NC(=O)c1c[nH]c(C(=O)O)n1 465.9